Bonds broken and formed (computed, isolated molecules, 298.15 K, bond dissociation enthalpies in kJ/mol, ±2 kJ/mol)

CCc1ccc2nc(Cl)[nH]c2c1 + Cl -> ClCc1ccc2nc(Cl)[nH]c2c1 + C
Broken: C-C in CCc1ccc2nc(Cl)[nH]c2c1 323, Cl-H in Cl 431
Formed: C-Cl in ClCc1ccc2nc(Cl)[nH]c2c1 298, C-H in C 438
ΔH = 754 - 736 = 18 kJ/mol

CCc1ccc2nc(F)[nH]c2c1 + CCl -> C + CC(Cl)c1ccc2nc(F)[nH]c2c1
Broken: H-C in CCc1ccc2nc(F)[nH]c2c1 364, C-Cl in CCl 350
Formed: H-C in C 438, C-Cl in CC(Cl)c1ccc2nc(F)[nH]c2c1 302
ΔH = 714 - 740 = -26 kJ/mol

CCc1nc2ccc(Br)cc2[nH]1 + BrBr -> Br + BrCCc1nc2ccc(Br)cc2[nH]1
Broken: H-C in CCc1nc2ccc(Br)cc2[nH]1 424, Br-Br in BrBr 192
Formed: H-Br in Br 365, C-Br in BrCCc1nc2ccc(Br)cc2[nH]1 300
ΔH = 616 - 665 = -49 kJ/mol